# Conformers (computed, gas phase, atoms numbered as in the SMILES, hydrogens last, from a machine-learned potential, ±0.004 eV)

## N/C=C\C=N/c1ccc([N+](=O)[O-])cc1

| conformer | shape | energy above the lowest (eV) |
| --- | --- | --- |
| 1 | H15-N1-C2-C3 -163°; C2-C3-C4-N5 180°; C4-N5-C6-C7 95°; C8-C9-N10-O11 180° | 0.000 |
| 2 | H15-N1-C2-C3 -171°; C2-C3-C4-N5 34°; C4-N5-C6-C7 56°; C8-C9-N10-O11 -178° | 0.067 |

## C[Si](C)(C)[C@@H]1O[C@@H]1CO

| conformer | shape | energy above the lowest (eV) |
| --- | --- | --- |
| 1 | C1-Si2-C5-O6 117°; O6-C7-C8-O9 -34°; C7-C8-O9-H23 44°; hydrogen bond O9-H···O6 2.18 Å | 0.000 |
| 2 | C1-Si2-C5-O6 -115°; O6-C7-C8-O9 73°; C7-C8-O9-H23 -56° | 0.047 |
| 3 | C1-Si2-C5-O6 -79°; O6-C7-C8-O9 -143°; C7-C8-O9-H23 -164° | 0.102 |
| 4 | C1-Si2-C5-O6 162°; O6-C7-C8-O9 -154°; C7-C8-O9-H23 54° | 0.107 |

## C[Si](C)(C)[C@@H]1O[C@H]1CO

| conformer | shape | energy above the lowest (eV) |
| --- | --- | --- |
| 1 | C1-Si2-C5-O6 170°; O6-C7-C8-O9 38°; C7-C8-O9-H23 -45°; hydrogen bond O9-H···O6 2.24 Å | 0.000 |
| 2 | C1-Si2-C5-O6 49°; O6-C7-C8-O9 -75°; C7-C8-O9-H23 58° | 0.028 |
| 3 | C1-Si2-C5-O6 49°; O6-C7-C8-O9 161°; C7-C8-O9-H23 -62° | 0.089 |
| 4 | C1-Si2-C5-O6 -69°; O6-C7-C8-O9 161°; C7-C8-O9-H23 171° | 0.110 |
| 5 | C1-Si2-C5-O6 -70°; O6-C7-C8-O9 160°; C7-C8-O9-H23 74° | 0.123 |

## CC(=O)CCC(=O)O/N=C/c1ccc(Cl)cc1

| conformer | shape | energy above the lowest (eV) |
| --- | --- | --- |
| 1 | C1-C2-C4-C5 158°; C2-C4-C5-C6 -68°; C4-C5-C6-O7 -9°; C5-C6-O8-N9 177°; C6-O8-N9-C10 176° | 0.000 |
| 2 | C1-C2-C4-C5 153°; C2-C4-C5-C6 -67°; C4-C5-C6-O7 -6°; C5-C6-O8-N9 179°; C6-O8-N9-C10 177° | 0.001 |
| 3 | C1-C2-C4-C5 156°; C2-C4-C5-C6 -67°; C4-C5-C6-O7 -4°; C5-C6-O8-N9 2°; C6-O8-N9-C10 -177° | 0.011 |
| 4 | C1-C2-C4-C5 179°; C2-C4-C5-C6 180°; C4-C5-C6-O7 1°; C5-C6-O8-N9 -180°; C6-O8-N9-C10 -178° | 0.040 |
| 5 | C1-C2-C4-C5 180°; C2-C4-C5-C6 -180°; C4-C5-C6-O7 0°; C5-C6-O8-N9 1°; C6-O8-N9-C10 -180° | 0.043 |

## CC(=O)CCC(=O)O/N=C\c1ccc(Cl)cc1

| conformer | shape | energy above the lowest (eV) |
| --- | --- | --- |
| 1 | C1-C2-C4-C5 -158°; C2-C4-C5-C6 67°; C4-C5-C6-O7 4°; C5-C6-O8-N9 -3°; C6-O8-N9-C10 176° | 0.000 |
| 2 | C1-C2-C4-C5 -151°; C2-C4-C5-C6 67°; C4-C5-C6-O7 2°; C5-C6-O8-N9 -1°; C6-O8-N9-C10 179° | 0.000 |
| 3 | C1-C2-C4-C5 -171°; C2-C4-C5-C6 63°; C4-C5-C6-O7 37°; C5-C6-O8-N9 -171°; C6-O8-N9-C10 -147° | 0.003 |
| 4 | C1-C2-C4-C5 165°; C2-C4-C5-C6 -67°; C4-C5-C6-O7 -15°; C5-C6-O8-N9 174°; C6-O8-N9-C10 177° | 0.041 |
| 5 | C1-C2-C4-C5 162°; C2-C4-C5-C6 -67°; C4-C5-C6-O7 -13°; C5-C6-O8-N9 174°; C6-O8-N9-C10 178° | 0.041 |